## Geometry, calculated (isolated molecules, Å, at the energy minimum)

53
C16H30N2O3S2
N 0.157 0.695 0.602
H 2.203 0.853 4.348
H 0.066 2.177 4.256
C -0.068 -1.359 -0.644
C 0.486 0.057 -0.668
H 2.661 2.867 1.168
H -0.695 -4.273 -0.063
H -0.282 -6.242 -4.013
H 1.434 -2.334 -1.797
H 2.719 1.473 0.115
C 0.764 1.985 0.865
C 2.628 0.987 2.233
S -0.429 -3.174 -4.804
H 0.699 3.535 2.278
H 0.098 0.599 -1.538
C 2.272 1.857 1.031
H 0.200 -1.514 -2.748
N -2.937 4.013 0.511
H -0.043 -4.063 -5.726
H -0.850 0.767 0.682
H -1.898 1.986 1.880
H -4.272 2.685 0.711
H -1.320 2.282 -0.805
H 0.410 -1.340 1.204
H 3.712 0.950 2.346
C -0.382 -3.461 -2.064
H 2.440 2.488 3.757
C 0.172 2.583 2.149
O 0.390 -2.024 0.523
H -1.773 -5.373 -3.600
H 2.292 -0.036 2.052
C -0.118 -4.482 -0.958
O -3.546 2.774 0.091
H -1.167 -1.301 -0.624
C 0.359 -2.144 -1.869
C 1.989 1.521 3.513
H -0.808 3.898 -1.295
S -0.585 -6.118 -1.621
C 0.004 -4.185 -3.356
O 0.569 2.914 -0.210
C -1.308 2.902 1.976
H -1.459 -3.263 -2.109
H 1.083 -4.352 -3.353
H 0.936 -4.485 -0.688
C -0.798 3.183 -0.472
C -1.515 3.770 0.744
H -3.025 4.601 -0.313
C -0.727 -5.516 -3.335
H -1.092 4.760 0.942
H -0.008 0.741 3.245
H 1.570 0.003 -0.765
H -1.686 3.423 2.857
C 0.481 1.710 3.360
SMILES: ON[C@@H]1CO[C@@]2(NC[C@H](O)C[C@@H]3CSC[C@H]3S)CCCC[C@@H]2C1